Computed electron affinities of radicals (gas phase, 298.15 K, from a machine-learned potential, ±0.5 kcal/mol)

radical: anion, electron affinity (kcal/mol)
NCCNC(=O)[C](N)O: NCCNC(=O)[C-](N)O, 22.6
[NH]C(O)C(=O)NCCN: [NH-]C(O)C(=O)NCCN, 45.9
NCCNC(=O)C(N)[O]: NCCNC(=O)C(N)[O-], 63.3
NCC[N]C(=O)C(N)O: NCC[N-]C(=O)C(N)O, 76.6
C=CCC([O])(C#N)SC: C=CCC([O-])(C#N)SC, 77.1